Enthalpies of isomers, calculated (gas phase, 298.15 K)

**C7H8O (±0.18 kcal/mol)**

isomer: ΔH relative to the lowest isomer listed (kcal/mol)
C=C/C=C(\C=C)C=O: 0.0
C=C/C=C(/C=C)C=O: 2.1

**C9H14O4 (±0.2 kcal/mol)**

CC(C)[C@@H]1C(=O)OC[C@H]1CC(=O)O: 0.0
CC(C)[C@@H]1C(=O)OC[C@@H]1CC(=O)O: 0.5

**C19H19NO2S (±1 kcal/mol)**

O=S(=O)(NCCCc1cccc2ccccc12)c1ccccc1: 0.0
C#C[C@@H](CC[C@@H]1Cc2scnc2[C@H]1C(=O)OC)c1ccccc1: 41.6
CC(C)c1ccc2c(CCc3csc([N+](=O)[O-])c3)cccc2c1: 57.9

**C9H22N2Si (±0.2 kcal/mol)**

CN(C)CN(C)/C=C/[Si](C)(C)C: 0.0
CN(C)CN(C)/C=C\[Si](C)(C)C: 5.3